**Isomers (computed, gas phase, 298.15 K, machine-learned potential, ±0.2 kcal/mol)**

**C5H10FNO2S**

isomer                         enthalpy above the lowest of these (kcal/mol)
NC[C@@H]1CS[C@H](O)O[C@@H]1F   1.4
NC[C@@H]1CS[C@@H](O)O[C@@H]1F  0.0
NC[C@@H]1CS[C@@H](O)O[C@H]1F   2.0
NC[C@@H]1CS[C@H](O)O[C@H]1F    0.2

**C17H24N2O3**

isomer                                                      enthalpy above the lowest of these (kcal/mol)
CC(=O)[C@@]12C[C@@](C=O)([C@@H](O)c3cc[nH]c3)CC[C@H]1CCCN2  3.4
CC(=O)[C@@]12C[C@@](C=O)([C@H](O)c3cc[nH]c3)CC[C@@H]1CCCN2  0.0
CC(=O)[C@@]12C[C@](C=O)([C@@H](O)c3cc[nH]c3)CC[C@@H]1CCCN2  5.5
CC(=O)[C@@]12C[C@@](C=O)([C@H](O)c3cc[nH]c3)CC[C@H]1CCCN2   6.3

**C8H15NO2**

isomer                 enthalpy above the lowest of these (kcal/mol)
CC(C)/C(O)=C\C(=O)CCN  11.2
CC(C)/C(O)=C/C(=O)CCN  0.0